**Geometry (computed, gas phase, Å, at the energy minimum)**

24
C12H8F3N
H -0.31 -0.17 3.86
H 0.94 1.32 -3.54
N 0.22 0.26 -1.34
C -1.07 -2.01 -0.31
H 1.03 1.98 0.39
H 0.64 0.59 -5.23
C -0.07 -0.52 -3.59
C -0.71 -1.11 1.98
C -0.58 -1.02 0.57
C 0.93 2.08 3.12
F -0.05 2.57 3.89
C 0.55 1.12 0.84
C -0.25 -0.68 -2.14
F 1.87 1.59 3.95
C -0.90 -1.85 -1.65
C 0.54 0.52 -4.16
C -0.22 -0.11 2.78
F 1.47 3.10 2.46
H -1.26 -2.58 -2.36
H -0.48 -1.31 -4.21
H -1.19 -1.97 2.41
H -1.56 -2.89 0.09
C 0.06 0.10 -0.01
C 0.41 1.01 2.20
SMILES: C=Cc1ccc2ccc(C(F)(F)F)cc2n1

24
C12H11N
H -0.48 -2.01 -0.92
H 0.53 -2.88 -2.91
N -0.93 -0.33 0.96
C -1.08 0.61 1.88
C 0.74 1.07 -0.13
C -0.03 -0.11 -0.04
H -2.14 1.18 3.69
C 1.65 1.21 -1.21
C 1.01 -0.97 -2.06
H 2.21 -2.39 -3.13
C 0.13 -1.12 -1.02
C -2.05 0.38 2.96
H 2.47 0.34 -2.96
H 2.24 2.12 -1.28
C -2.79 -0.72 3.08
H -3.49 -0.84 3.89
H 1.12 2.98 0.82
C 1.18 -2.03 -3.10
H 0.95 -1.64 -4.09
C 1.78 0.22 -2.14
H -0.52 2.56 2.64
H -2.70 -1.52 2.35
C -0.35 1.83 1.86
C 0.55 2.06 0.86
SMILES: C=Cc1ccc2ccc(C)cc2n1

28
C14H13N
C -0.86 -0.00 -0.74
H 1.40 -5.97 1.69
H 0.04 3.22 -0.21
H -2.17 3.79 -0.46
C 0.08 -0.64 0.10
C 1.93 -0.54 1.65
H 2.58 -2.45 2.35
H -3.56 3.47 -1.60
H 2.66 0.02 2.22
H -0.56 3.67 -2.38
H -1.56 -0.63 -1.28
C 1.89 -1.91 1.72
C 0.05 2.14 -0.13
C 0.97 1.55 0.69
C 1.56 -4.90 1.73
H 1.68 2.14 1.24
H 2.35 -4.55 2.39
C -1.55 3.26 -2.52
H -1.94 3.34 -3.53
C 1.01 0.14 0.82
H 0.03 -4.47 0.36
C 0.92 -2.61 0.96
C 0.81 -4.08 1.00
H -2.54 1.31 -2.25
C -0.89 1.37 -0.86
N 0.05 -2.00 0.18
C -1.89 2.01 -1.75
C -2.51 3.33 -1.38
SMILES: C=Cc1ccc2ccc(C3CC3)cc2n1

25
C13H11N
H -0.23 -2.00 -0.69
H -1.99 -2.77 3.57
H -0.68 1.52 2.76
C 1.03 1.52 -1.75
H -2.11 -4.44 2.79
C -0.58 0.75 2.01
H 1.91 2.79 -3.29
C 0.94 2.60 -0.83
H 1.42 -0.19 -3.83
H -1.18 -3.61 0.73
N 0.62 0.30 -1.46
C 0.42 2.38 0.41
C 1.74 0.83 -4.03
C -0.03 1.08 0.75
C -0.88 -1.55 1.30
C -1.00 -0.53 2.28
C -0.34 -1.24 0.07
C -1.31 -2.93 1.56
H -1.42 -0.75 3.25
C 0.10 0.07 -0.23
C -1.83 -3.40 2.70
H 0.34 3.18 1.13
C 1.60 1.77 -3.09
H 2.16 1.07 -4.99
H 1.29 3.58 -1.13
SMILES: C=Cc1ccc2ccc(C=C)nc2c1

23
C12H9NO
C -0.30 -2.16 -2.59
H -2.23 3.88 0.69
H 2.08 -1.56 1.37
C -0.30 0.41 -0.03
C 0.21 1.97 2.25
C 1.34 -1.21 0.67
C -1.01 1.62 0.18
H -0.14 -3.78 -3.91
H 1.56 -2.85 -0.66
H 0.94 -3.87 -2.42
C -0.76 2.38 1.30
C 0.06 -1.44 -1.36
O -1.38 4.37 2.45
H 1.64 0.48 2.78
H -1.05 -1.65 -3.18
N -0.59 -0.30 -1.15
C 0.66 0.00 0.92
H 0.38 2.60 3.12
C 1.05 -1.92 -0.46
C -1.51 3.64 1.49
C 0.90 0.81 2.06
C 0.19 -3.33 -2.98
H -1.74 1.93 -0.55
SMILES: C=Cc1ccc2ccc(C=O)cc2n1

23
C12H9NO
C 1.15 0.14 1.44
H 1.87 -2.49 1.22
O -0.57 -4.57 -2.55
C 0.70 -0.82 0.50
H -0.89 5.19 1.08
C -0.45 4.21 1.20
C -0.86 -3.40 -2.44
H 0.95 -4.05 -0.53
C -0.71 0.92 -0.48
C -0.27 1.84 0.44
H 1.88 -0.16 2.18
H -1.50 3.40 -0.41
C 1.14 -2.16 0.48
H -1.58 -2.91 -3.11
H 0.26 4.10 2.01
C -0.78 3.21 0.39
C 0.65 -3.01 -0.46
N -0.74 -1.27 -1.41
C -0.29 -2.51 -1.39
H -1.44 1.19 -1.24
H 1.05 2.14 2.14
C -0.25 -0.42 -0.47
C 0.69 1.43 1.41
SMILES: C=Cc1ccc2ccc(C=O)nc2c1